Calculated enthalpies of homolysis (gas phase, 298.15 K, some bonds left out, machine-learned potential, ±0.6 kcal/mol):

NCOc1cccc(F)c1

| bond | radicals formed | enthalpy of homolysis (kcal/mol) |
| --- | --- | --- |
| C-N | amino radical, [NH2] + [CH2]Oc1cccc(F)c1 | 89.5 |
| C-O | [CH2]N + [O]c1cccc(F)c1 | 66.0 |
| C-O | NC[O] + Fc1c[c]ccc1 | 101.5 |
| C-F | NCOc1c[c]ccc1 + fluorine atom, [F] | 126.4 |
| N-H | [NH]COc1cccc(F)c1 + hydrogen atom, [H] | 103.0 |
| C-H | N[CH]Oc1cccc(F)c1 + hydrogen atom, [H] | 95.4 |
| C-H | NCOc1[c]ccc(F)c1 + hydrogen atom, [H] | 112.7 |
| C-H | NCOc1c[c]cc(F)c1 + hydrogen atom, [H] | 112.8 |
| C-H | NCOc1cc[c]c(F)c1 + hydrogen atom, [H] | 116.1 |
| C-H | NCOc1[c]c(F)ccc1 + hydrogen atom, [H] | 114.5 |

CC(COC(=O)c1nnns1)NC(=O)c1nccs1

| bond | radicals formed | enthalpy of homolysis (kcal/mol) |
| --- | --- | --- |
| C-C | methyl radical, [CH3] + O=C(N[CH]COC(=O)c1nnns1)c1nccs1 | 84.2 |
| C-C | C[CH]NC(=O)c1nccs1 + [CH2]OC(=O)c1nnns1 | 84.9 |
| C-O | [CH2]C(C)NC(=O)c1nccs1 + [O]C(=O)c1nnns1 | 96.0 |
| C-O | CC(C[O])NC(=O)c1nccs1 + O=[C]c1nnns1 | 103.3 |
| C-C | CC(CO[C]=O)NC(=O)c1nccs1 + [c]1nnns1 | 106.3 |
| C-N | C[CH]COC(=O)c1nnns1 + [NH]C(=O)c1nccs1 | 102.8 |
| C-N | CC([NH])COC(=O)c1nnns1 + O=[C]c1nccs1 | 105.1 |
| C-C | CC(COC(=O)c1nnns1)N[C]=O + [c]1nccs1 | 105.7 |
| C-H | [CH2]C(COC(=O)c1nnns1)NC(=O)c1nccs1 + hydrogen atom, [H] | 102.6 |
| C-H | C[C](COC(=O)c1nnns1)NC(=O)c1nccs1 + hydrogen atom, [H] | 94.0 |
| C-H | CC([CH]OC(=O)c1nnns1)NC(=O)c1nccs1 + hydrogen atom, [H] | 102.1 |
| N-H | CC(COC(=O)c1nnns1)[N]C(=O)c1nccs1 + hydrogen atom, [H] | 113.9 |
| C-H | CC(COC(=O)c1nnns1)NC(=O)c1n[c]cs1 + hydrogen atom, [H] | 114.9 |
| C-H | CC(COC(=O)c1nnns1)NC(=O)c1nc[c]s1 + hydrogen atom, [H] | 118.8 |

O=C(O)C(=NO)c1cc(OC(=O)c2cc[nH]c2)sn1

| bond | radicals formed | enthalpy of homolysis (kcal/mol) |
| --- | --- | --- |
| C-O | O=[C]C(=NO)c1cc(OC(=O)c2cc[nH]c2)sn1 + hydroxyl radical, [OH] | 107.7 |
| C-C | O=[C]O + O=C(Oc1cc([C]=NO)ns1)c1cc[nH]c1 | 95.4 |
| N-O | [N]=C(C(=O)O)c1cc(OC(=O)c2cc[nH]c2)sn1 + hydroxyl radical, [OH] | 65.3 |
| C-C | O=C(O)[C]=NO + O=C(Oc1c[c]ns1)c1cc[nH]c1 | 110.4 |
| C-O | O=C(O)C(=NO)c1c[c]sn1 + [O]C(=O)c1cc[nH]c1 | 101.1 |
| C-O | [O]c1cc(C(=NO)C(=O)O)ns1 + O=[C]c1cc[nH]c1 | 71.2 |
| C-C | O=[C]Oc1cc(C(=NO)C(=O)O)ns1 + [c]1cc[nH]c1 | 120.5 |
| O-H | [O]C(=O)C(=NO)c1cc(OC(=O)c2cc[nH]c2)sn1 + hydrogen atom, [H] | 108.0 |
| O-H | [O]N=C(C(=O)O)c1cc(OC(=O)c2cc[nH]c2)sn1 + hydrogen atom, [H] | 82.9 |
| C-H | O=C(O)C(=NO)c1[c]c(OC(=O)c2cc[nH]c2)sn1 + hydrogen atom, [H] | 118.4 |
| C-H | O=C(O)C(=NO)c1cc(OC(=O)c2[c]c[nH]c2)sn1 + hydrogen atom, [H] | 120.8 |
| C-H | O=C(O)C(=NO)c1cc(OC(=O)c2c[c][nH]c2)sn1 + hydrogen atom, [H] | 115.8 |
| N-H | O=C(O)C(=NO)c1cc(OC(=O)C2=C[N]C=C2)sn1 + hydrogen atom, [H] | 99.2 |
| C-H | O=C(O)C(=NO)c1cc(OC(=O)c2[c][nH]cc2)sn1 + hydrogen atom, [H] | 121.8 |

O=C(Nc1cocn1)Nc1cnnc2ccccc12

| bond | radicals formed | enthalpy of homolysis (kcal/mol) |
| --- | --- | --- |
| C-N | O=[C]Nc1cnnc2ccccc12 + [NH]c1cocn1 | 82.9 |
| C-N | [NH]C(=O)Nc1cnnc2ccccc12 + [c]1cocn1 | 115.0 |
| C-N | O=[C]Nc1cocn1 + [NH]c1cnnc2ccccc12 | 81.6 |
| C-N | [NH]C(=O)Nc1cocn1 + [c]1cnnc2ccccc12 | 103.8 |
| N-H | O=C([N]c1cocn1)Nc1cnnc2ccccc12 + hydrogen atom, [H] | 90.9 |
| C-H | O=C(Nc1[c]ocn1)Nc1cnnc2ccccc12 + hydrogen atom, [H] | 123.6 |
| C-H | O=C(Nc1co[c]n1)Nc1cnnc2ccccc12 + hydrogen atom, [H] | 120.4 |
| N-H | O=C([N]c1cnnc2ccccc12)Nc1cocn1 + hydrogen atom, [H] | 92.3 |
| C-H | O=C(Nc1cocn1)Nc1[c]nnc2ccccc12 + hydrogen atom, [H] | 110.9 |
| C-H | O=C(Nc1cocn1)Nc1cnnc2[c]cccc12 + hydrogen atom, [H] | 115.5 |
| C-H | O=C(Nc1cocn1)Nc1cnnc2c[c]ccc12 + hydrogen atom, [H] | 113.1 |
| C-H | O=C(Nc1cocn1)Nc1cnnc2cc[c]cc12 + hydrogen atom, [H] | 112.8 |
| C-H | O=C(Nc1cocn1)Nc1cnnc2ccc[c]c12 + hydrogen atom, [H] | 111.6 |

N#Cc1cc([N+](=O)[O-])n[nH]1

| bond | radicals formed | enthalpy of homolysis (kcal/mol) |
| --- | --- | --- |
| C-C | [C]#N + O=[N+]([O-])c1c[c][nH]n1 | 135.7 |
| C-H | N#Cc1[c]c([N+](=O)[O-])n[nH]1 + hydrogen atom, [H] | 124.3 |
| N-H | N#CC1=CC([N+](=O)[O-])=N[N]1 + hydrogen atom, [H] | 115.8 |
| C-N | N#Cc1c[c]n[nH]1 + O=[N+][O-] | 72.0 |

CN(C)C1OC1c1ccc(F)cc1

| bond | radicals formed | enthalpy of homolysis (kcal/mol) |
| --- | --- | --- |
| C-N | methyl radical, [CH3] + C[N]C1OC1c1ccc(F)cc1 | 77.9 |
| C-N | C[N]C + Fc1ccc(C2[CH]O2)cc1 | 89.2 |
| C-C | CN(C)C1[CH]O1 + Fc1cc[c]cc1 | 108.2 |
| C-F | CN(C)C1OC1c1cc[c]cc1 + fluorine atom, [F] | 126.7 |
| C-H | [CH2]N(C)C1OC1c1ccc(F)cc1 + hydrogen atom, [H] | 93.9 |
| C-H | CN(C)[C]1OC1c1ccc(F)cc1 + hydrogen atom, [H] | 98.2 |
| C-H | CN(C)C1OC1c1[c]cc(F)cc1 + hydrogen atom, [H] | 113.1 |
| C-H | CN(C)C1OC1c1c[c]c(F)cc1 + hydrogen atom, [H] | 115.2 |

C=CNC(C=C)c1ccc(F)cc1

| bond | radicals formed | enthalpy of homolysis (kcal/mol) |
| --- | --- | --- |
| C-N | vinyl radical, [CH]=C + C=CC([NH])c1ccc(F)cc1 | 101.0 |
| C-N | C=C[NH] + C=C[CH]c1ccc(F)cc1 | 50.7 |
| C-C | C=CN[CH]c1ccc(F)cc1 + vinyl radical, [CH]=C | 81.9 |
| C-C | C=C[CH]NC=C + Fc1cc[c]cc1 | 81.6 |
| C-F | C=CNC(C=C)c1cc[c]cc1 + fluorine atom, [F] | 126.6 |
| C-H | [CH]=CNC(C=C)c1ccc(F)cc1 + hydrogen atom, [H] | 112.7 |
| C-H | C=[C]NC(C=C)c1ccc(F)cc1 + hydrogen atom, [H] | 107.7 |
| N-H | C=C[N]C(C=C)c1ccc(F)cc1 + hydrogen atom, [H] | 86.5 |
| C-H | C=CN[C](C=C)c1ccc(F)cc1 + hydrogen atom, [H] | 74.5 |
| C-H | C=[C]C(NC=C)c1ccc(F)cc1 + hydrogen atom, [H] | 109.3 |
| C-H | [CH]=CC(NC=C)c1ccc(F)cc1 + hydrogen atom, [H] | 111.4 |
| C-H | C=CNC(C=C)c1[c]cc(F)cc1 + hydrogen atom, [H] | 113.0 |
| C-H | C=CNC(C=C)c1c[c]c(F)cc1 + hydrogen atom, [H] | 114.8 |

O=C(O)CC[N+](=O)[O-]

| bond | radicals formed | enthalpy of homolysis (kcal/mol) |
| --- | --- | --- |
| C-O | O=[C]CC[N+](=O)[O-] + hydroxyl radical, [OH] | 110.9 |
| C-C | O=[C]O + [CH2]C[N+](=O)[O-] | 93.7 |
| C-C | [CH2]C(=O)O + [CH2][N+](=O)[O-] | 86.6 |
| O-H | [O]C(=O)CC[N+](=O)[O-] + hydrogen atom, [H] | 111.6 |
| C-H | O=C(O)[CH]C[N+](=O)[O-] + hydrogen atom, [H] | 97.2 |
| C-H | O=C(O)C[CH][N+](=O)[O-] + hydrogen atom, [H] | 99.0 |
| C-N | [CH2]CC(=O)O + O=[N+][O-] | 61.3 |